## Calculated isomers of C10H9NO4 (isolated molecules, 298.15 K, from a machine-learned potential, ±3 kJ/mol)

| isomer | ΔH relative to the lowest isomer listed (kJ/mol) |
| --- | --- |
| N#Cc1ccc(C(O)(O)CC(=O)O)cc1 | 0 |
| NC(=O)c1cccc(C(=O)OCC=O)c1 | 21 |
| O=C1O[C@H](c2ccccc2)C[C@H]1[N+](=O)[O-] | 310 |
| CC(=O)CC(=O)c1cccc([N+](=O)[O-])c1 | 330 |
| O=C(Cc1ccc([N+](=O)[O-])cc1)[C@H]1CO1 | 456 |